**Computed electron affinities of radicals (gas phase, 298.15 K, machine-learned potential, ±0.6 kcal/mol)**

radical,anion,electron affinity (kcal/mol)
CC(=O)Nc1nc2ccc(C[NH])cc2[nH]1,CC(=O)Nc1nc2ccc(C[NH-])cc2[nH]1,23.3
[CH2]C(=O)Nc1nc2ccc(CN)cc2[nH]1,[CH2-]C(=O)Nc1nc2ccc(CN)cc2[nH]1,59.4
[CH2]C(=O)Nc1nc2ccc(Cl)cc2[nH]1,[CH2-]C(=O)Nc1nc2ccc(Cl)cc2[nH]1,61.6
CC(=O)[N]c1nc2ccc(CN)cc2[nH]1,CC(=O)[N-]c1nc2ccc(CN)cc2[nH]1,73.2
CC(=O)NC1=Nc2ccc(CN)cc2[N]1,CC(=O)Nc1nc2ccc(CN)cc2[n-]1,74.8
CC(=O)NC1=Nc2ccc(Cl)cc2[N]1,CC(=O)Nc1nc2ccc(Cl)cc2[n-]1,78.9